Tautomeric equilibria (calculated, isolated molecules, 298.15 K, from a machine-learned potential, ±0.5 kcal/mol):

| tautomer A | tautomer B | ΔH (A to B) (kcal/mol) | ΔG (A to B) (kcal/mol) | B at equilibrium (%) |
| --- | --- | --- | --- | --- |
| CCc1cc(C#N)[nH]n1 | CCc1cc(C#N)n[nH]1 | -0.7 | -0.7 | 75 |
| N#Cc1ccc(C=NC(=O)CCl)cc1 | N#Cc1ccc(C=NC(O)=CCl)cc1 | 7.6 | 8.3 | <1 |
| NCOC(=O)C(N)CO | N=C(CO)C(O)OCN | 20.4 | 20.3 | <1 |
| NCOC(=O)C(N)CO | NCOC(O)C(N)C=O | 17.9 | 17.6 | <1 |
| NCOC(=O)C(N)CO | NCOC(O)C(N)=CO | 23.7 | 23.1 | <1 |
| NCOC(=O)C(N)CO | NCOC(O)=C(N)CO | 25.3 | 25.2 | <1 |
| CCCC(=O)C=CCC(C)(C)C | CCC=C(O)CC=CC(C)(C)C | 12.9 | 13.1 | <1 |
| CCCC(=O)C=CCC(C)(C)C | CCCC(=O)CC=CC(C)(C)C | 2.1 | 2.3 | 2 |
| CCCC(=O)C=CCC(C)(C)C | CCCC(O)=CC=CC(C)(C)C | 8.1 | 8.4 | <1 |
| CCCC(=O)C=CCC(C)(C)C | CCC=C(O)C=CCC(C)(C)C | 9.4 | 9.5 | <1 |
| COc1ccc(OC(C)=O)cc1 | C=C(O)Oc1ccc(OC)cc1 | 24.1 | 24.6 | <1 |
| Cc1ccc(CC(C)OC(=O)CC2CCC2)cc1 | Cc1ccc(CC(C)OC(O)=CC2CCC2)cc1 | 25.7 | 25.5 | <1 |